Calculated bond lengths and angles of C=C/C=N\CC#N (isolated molecules, atoms numbered as in the SMILES, hydrogens last)

| bond | length (Å) |
| --- | --- |
| C1=C2 | 1.337 |
| C2-C3 | 1.462 |
| C3=N4 | 1.278 |
| N4-C5 | 1.464 |
| C5-C6 | 1.467 |
| C6#N7 | 1.156 |
| C1-H8 | 1.079 |
| C1-H9 | 1.082 |
| C2-H10 | 1.081 |
| C3-H11 | 1.088 |
| C5-H12 | 1.092 |
| C5-H13 | 1.087 |

| angle | value (degrees) |
| --- | --- |
| C1-C2-C3 | 120.3 |
| C2-C3-N4 | 129.0 |
| C3-N4-C5 | 117.8 |
| N4-C5-C6 | 112.4 |
| C5-C6-N7 | 178.9 |